Reaction enthalpies from bond strengths, calculated (isolated molecules, 298.15 K, bond dissociation enthalpies in kJ/mol, machine-learned potential, ±2 kJ/mol)

CC(C)(C)c1c[nH]c(C(C)(C)C)n1 + chlorine, ClCl -> CC(C)(C)c1c[nH]c(C(C)(C)Cl)n1 + chloromethane, CCl: ΔH -96.8 kJ/mol
  broken: C-C in CC(C)(C)c1c[nH]c(C(C)(C)C)n1 316.4, Cl-Cl in chlorine, ClCl 242.0
  formed: C-Cl in CC(C)(C)c1c[nH]c(C(C)(C)Cl)n1 305.5, C-Cl in chloromethane, CCl 349.7

CC(C)(C)c1c[nH]c(N)n1 + chlorine, ClCl -> hydrogen chloride, Cl + CC(C)(C)c1nc(N)[nH]c1Cl: ΔH -104.2 kJ/mol
  broken: H-C in CC(C)(C)c1c[nH]c(N)n1 501.1, Cl-Cl in chlorine, ClCl 242.0
  formed: H-Cl in hydrogen chloride, Cl 431.1, C-Cl in CC(C)(C)c1nc(N)[nH]c1Cl 416.2